**Calculated conformers of COC[C@@H]1C(=O)NC(=O)[C@H]1c1ccc(N)cc1 (gas phase, atoms numbered as in the SMILES, hydrogens last, ±0.1 kcal/mol)**

conformer,shape,energy above the lowest (kcal/mol)
1,C1-O2-C3-C4 -173°; O2-C3-C4-C5 66°; C8-C10-C11-C12 53°; C13-C14-N15-H28 -156°,0.00
2,C1-O2-C3-C4 -175°; O2-C3-C4-C5 65°; C8-C10-C11-C12 -123°; C13-C14-N15-H28 26°,0.01
3,C1-O2-C3-C4 -174°; O2-C3-C4-C5 65°; C8-C10-C11-C12 -138°; C13-C14-N15-H28 -157°,0.19
4,C1-O2-C3-C4 72°; O2-C3-C4-C5 174°; C8-C10-C11-C12 42°; C13-C14-N15-H28 -157°,1.25
5,C1-O2-C3-C4 180°; O2-C3-C4-C5 -179°; C8-C10-C11-C12 25°; C13-C14-N15-H28 -155°,1.41